**Reaction thermochemistry (calculated, isolated molecules, 298.15 K, ±3 kJ/mol)**

reaction: heat of reaction (kJ/mol)
COC(C)(O)C1CCC1 + C (methane) ⇌ CC (ethane) + COC(O)C1CCC1: 29
COC(C)(O)C1CCC1 + ClCl (chlorine) ⇌ COC(O)(CCl)C1CCC1 + Cl (hydrogen chloride): -111
COC(C)(O)C1CCC1 ⇌ COC(C)=C1CCC1 + O (water): 81
COC(C)(O)C1CCC1 + [H][H] (hydrogen) ⇌ CCC(C)C(C)(O)OC: -138
CC(C)CNC(=O)NC[N+](=O)[O-] + ClCl (chlorine) ⇌ CC(C)CNC(=O)NC(Cl)[N+](=O)[O-] + Cl (hydrogen chloride): -100
CC(C)CNC(=O)NC[N+](=O)[O-] + ClCl (chlorine) ⇌ CC(CCl)CNC(=O)NC[N+](=O)[O-] + Cl (hydrogen chloride): -127
CC(C)CNC(=O)NC[N+](=O)[O-] + 3 [H][H] (hydrogen) ⇌ CC(C)CNC(=O)NCN + 2 O (water): -436
CC(C)CNC(=O)NC[N+](=O)[O-] + O (water) ⇌ CC(C)CN + O=C(O)NC[N+](=O)[O-]: 27
N#CC1CCC(CO)C1 + ClCl (chlorine) ⇌ N#CC1CCC(CO)C1Cl + Cl (hydrogen chloride): -124
N#CC1CCC(CO)C1 ⇌ N#CC1CCC(C=O)C1 + [H][H] (hydrogen): 73
N#CC1CCC(CO)C1 + O (water) ⇌ NC(=O)C1CCC(CO)C1: -79
N#CC1CCC(CO)C1 + C (methane) ⇌ C#N (hydrogen cyanide) + CC1CCC(CO)C1: 44